Electron affinities of radicals, computed (isolated molecules, 298.15 K, from a machine-learned potential, ±3 kJ/mol)

radical,anion,electron affinity (kJ/mol)
[CH2]C(=O)N(C)CC1CC1,[CH2-]C(=O)N(C)CC1CC1,157
C=C[CH]C(=O)c1cccc(C(C)(C)C)c1,C=C[CH-]C(=O)c1cccc(C(C)(C)C)c1,198
COc1cccc2ccc(C[O])cc12,COc1cccc2ccc(C[O-])cc12,210
[CH2]C(=O)Oc1ccc2cccc(C)c2c1,[CH2-]C(=O)Oc1ccc2cccc(C)c2c1,220
[CH2]C(=O)n1ccnc1C(=O)F,[CH2-]C(=O)n1ccnc1C(=O)F,278
C#CCOC(=O)c1cccc(C([NH])=O)c1,C#CCOC(=O)c1cccc(C([NH-])=O)c1,315
[C]#CCOC(=O)c1cccc(C(N)=O)c1,[C-]#CCOC(=O)c1cccc(C(N)=O)c1,344